Enthalpies of isomers, computed (gas phase, 298.15 K, ±0.2 kcal/mol):

C8H19BN2O3

| isomer | relative enthalpy (kcal/mol) |
| --- | --- |
| OCC[C@@H]1CNCN[C@H]1CCB(O)O | 0.0 |
| OCC[C@@H]1CNCN[C@@H]1CCB(O)O | 1.1 |

C5H8ClNO3

| isomer | relative enthalpy (kcal/mol) |
| --- | --- |
| COC/C=N\OC(=O)CCl | 0.0 |
| COC/C=N/OC(=O)CCl | 1.0 |